**Heats of reaction (computed, isolated molecules, 298.15 K, ±0.5 to 1.3 kcal/mol)**

reaction	type	ΔH (kcal/mol)	Gibbs energy of reaction (kcal/mol)	log10 K
C=Cc1cc(NN)c(CNc2cccc(N(C)C)c2)c(Br)c1C -> C=Cc1cc(NN)c(C=Nc2cccc(N(C)C)c2)c(Br)c1C + [H][H] (hydrogen)	reverse of the hydrogenation of the C=N bond	18.1	9.0	-6.6
C=Cc1cc(NN)c(C=Nc2cc(N(C)C)cc([N+](=O)[O-])c2)c(Br)c1C + O (water) -> C=Cc1cc(NN)c(C=Nc2cccc(N(C)C)c2)c(Br)c1C + O[N+](=O)[O-] (nitric acid)	reverse of the nitration of the aromatic ring with nitric acid	31.6	30.1	-22.1
C=Cc1cc(NN)c(C=Nc2cccc(N(C)C)c2)c(Br)c1CCl + Cl (hydrogen chloride) -> C=Cc1cc(NN)c(C=Nc2cccc(N(C)C)c2)c(Br)c1C + ClCl (chlorine)	reverse of the chlorination of a saturated carbon	28.6	27.5	-20.2
Cc1c(C(C)Cl)cc(NN)c(C=Nc2cccc(N(C)C)c2)c1Br -> C=Cc1cc(NN)c(C=Nc2cccc(N(C)C)c2)c(Br)c1C + Cl (hydrogen chloride)	reverse of the addition of hydrogen chloride to the C=C bond	13.7	2.8	-2.1
CC(C)(CCl)c1ccc(C(=O)O)nn1 + Cl (hydrogen chloride) -> CC(C)(C)c1ccc(C(=O)O)nn1 + ClCl (chlorine)	reverse of the chlorination of a saturated carbon	28.8	28.0	-20.5
CC(C)(C)c1nnc(C(=O)O)cc1[N+](=O)[O-] + O (water) -> CC(C)(C)c1ccc(C(=O)O)nn1 + O[N+](=O)[O-] (nitric acid)	reverse of the nitration of the aromatic ring with nitric acid	18.5	17.1	-12.5
CC(C)(C)c1cc([N+](=O)[O-])c(C(=O)O)nn1 + O (water) -> CC(C)(C)c1ccc(C(=O)O)nn1 + O[N+](=O)[O-] (nitric acid)	reverse of the nitration of the aromatic ring with nitric acid	18.2	16.9	-12.4
CC(C)(C)c1cc(Cl)c(C(=O)O)nn1 + Cl (hydrogen chloride) -> CC(C)(C)c1ccc(C(=O)O)nn1 + ClCl (chlorine)	reverse of the chlorination of the aromatic ring	23.8	23.2	-17.0
C1=C2CCCC(C1)C2 + Cl (hydrogen chloride) -> ClC1CC2CCCC1C2	reverse of the loss of hydrogen chloride	-47.2	-36.3	26.6
ClC1CC2CCCC1C2Cl + Cl (hydrogen chloride) -> ClC1CC2CCCC1C2 + ClCl (chlorine)	reverse of the chlorination of a saturated carbon	30.5	29.9	-21.9
OC1CC2CCCC1C2 + Cl (hydrogen chloride) -> ClC1CC2CCCC1C2 + O (water)	reverse of the exchange of chlorine for hydroxyl	-5.5	-6.1	4.4
C1=CC2CCCC1C2 + Cl (hydrogen chloride) -> ClC1CC2CCCC1C2	reverse of the loss of hydrogen chloride	-18.4	-7.7	5.6
CCC(C)C=[O+][O-] -> [O-][O+]=CC1CCC1 + [H][H] (hydrogen)	reverse of the opening of the four-membered ring with hydrogen	32.6	25.7	-18.8
[O-][O+]=CC1CC(Cl)C1 + Cl (hydrogen chloride) -> [O-][O+]=CC1CCC1 + ClCl (chlorine)	reverse of the chlorination of a saturated carbon	30.4	29.4	-21.5
C=[O+][O-] + CC1CCC1 (methylcyclobutane) -> [O-][O+]=CC1CCC1 + C (methane)	reverse of the exchange of groups with methane	-12.5	-10.9	8.0
[O-][O+]=CC1CCC1Cl + Cl (hydrogen chloride) -> [O-][O+]=CC1CCC1 + ClCl (chlorine)	reverse of the chlorination of a saturated carbon	30.8	29.9	-21.9
C#CC (propyne) + CC(C)(C)S(C)(=O)=O -> C#CCC(C)(C)S(C)(=O)=O + C (methane)	reverse of the exchange of groups with methane	-1.5	-0.2	0.1
C#CC(Cl)C(C)(C)S(C)(=O)=O + Cl (hydrogen chloride) -> C#CCC(C)(C)S(C)(=O)=O + ClCl (chlorine)	reverse of the chlorination of a saturated carbon	24.0	23.0	-16.9
C#CCC(C)(CCl)S(C)(=O)=O + Cl (hydrogen chloride) -> C#CCC(C)(C)S(C)(=O)=O + ClCl (chlorine)	reverse of the chlorination of a saturated carbon	26.2	25.3	-18.6
C=CCC(C)(C)S(C)(=O)=O -> C#CCC(C)(C)S(C)(=O)=O + [H][H] (hydrogen)	reverse of the hydrogenation of the C#C bond to C=C	39.5	30.7	-22.5
CC(C)c1cc(CCCc2ccccc2)cc([N+](=O)[O-])c1 + O (water) -> CC(C)c1cccc(CCCc2ccccc2)c1 + O[N+](=O)[O-] (nitric acid)	reverse of the nitration of the aromatic ring with nitric acid	31.7	30.0	-22.0
CCCc1ccccc1 + Cc1cccc(C(C)C)c1 -> CC(C)c1cccc(CCCc2ccccc2)c1 + C (methane)	reverse of the exchange of groups with methane	-4.5	0.1	-0.1
CC(C)c1cccc(CC(Cl)Cc2ccccc2)c1 + Cl (hydrogen chloride) -> CC(C)c1cccc(CCCc2ccccc2)c1 + ClCl (chlorine)	reverse of the chlorination of a saturated carbon	30.6	30.2	-22.1
CC(C)c1cccc(CCCc2ccccc2)c1Cl + Cl (hydrogen chloride) -> CC(C)c1cccc(CCCc2ccccc2)c1 + ClCl (chlorine)	reverse of the chlorination of the aromatic ring	29.0	27.6	-20.2
CC(N)=O (acetamide) + CON=O (methyl nitrite) -> NC(=O)CON=O + C (methane)	reverse of the exchange of groups with methane	-4.2	-0.6	0.4
NC(=O)C(Cl)ON=O + Cl (hydrogen chloride) -> NC(=O)CON=O + ClCl (chlorine)	reverse of the chlorination of a saturated carbon	26.2	26.0	-19.1
CCON=O + NC=O (formamide) -> NC(=O)CON=O + C (methane)	reverse of the exchange of groups with methane	-6.8	-4.5	3.3
NC(=O)CO + O=NO -> NC(=O)CON=O + O (water)	reverse of the hydrolysis of the nitrite	-3.3	-2.1	1.5
CC1(Cl)CC(=O)N(C(N)=O)C1 + Cl (hydrogen chloride) -> CC1CC(=O)N(C(N)=O)C1 + ClCl (chlorine)	reverse of the chlorination of a saturated carbon	31.0	30.3	-22.2
CC1CC(=O)N(C(=O)O)C1 + N (ammonia) -> CC1CC(=O)N(C(N)=O)C1 + O (water)	reverse of the hydrolysis of the C(=O)-N bond	-2.9	-3.3	2.5
NC(=O)N1CC(CCl)CC1=O + Cl (hydrogen chloride) -> CC1CC(=O)N(C(N)=O)C1 + ClCl (chlorine)	reverse of the chlorination of a saturated carbon	27.7	27.2	-19.9
COP(=O)(OC)OC(S)Cl + Cl (hydrogen chloride) -> COP(=O)(OC)OCS + ClCl (chlorine)	reverse of the chlorination of a saturated carbon	26.0	25.2	-18.5
CO (methanol) + COP(=O)(O)OCS -> COP(=O)(OC)OCS + O (water)	reverse of the hydrolysis of the phosphate	-3.2	-2.1	1.5
COP(=O)(OCS)OCCl + Cl (hydrogen chloride) -> COP(=O)(OC)OCS + ClCl (chlorine)	reverse of the chlorination of a saturated carbon	29.1	28.1	-20.6
COP(=O)(O)OC + OCS -> COP(=O)(OC)OCS + O (water)	reverse of the hydrolysis of the phosphate	-1.9	0.0	-0.0
NCc1cc([N+](=O)[O-])[nH]c1Cl + O (water) -> NCc1cc[nH]c1Cl + O[N+](=O)[O-] (nitric acid)	reverse of the nitration of the aromatic ring with nitric acid	30.3	28.8	-21.1
NCc1cc(Cl)[nH]c1Cl + Cl (hydrogen chloride) -> NCc1cc[nH]c1Cl + ClCl (chlorine)	reverse of the chlorination of the aromatic ring	26.5	26.2	-19.2
NCc1c(Cl)c[nH]c1Cl + Cl (hydrogen chloride) -> NCc1cc[nH]c1Cl + ClCl (chlorine)	reverse of the chlorination of the aromatic ring	28.0	27.5	-20.1
CCC1C=CCCC1[Si](C)(C)C + O=CO (formic acid) -> C[Si](C)(C)C1CCC=CC1CC(=O)O + C (methane)	reverse of the exchange of groups with methane	-10.9	-8.7	6.4
C[Si](C)(CCl)C1CCC=CC1CC(=O)O + Cl (hydrogen chloride) -> C[Si](C)(C)C1CCC=CC1CC(=O)O + ClCl (chlorine)	reverse of the chlorination of a saturated carbon	25.3	24.7	-18.1
C[Si](C)(C)C1CCCC(Br)C1CC(=O)O -> C[Si](C)(C)C1CCC=CC1CC(=O)O + Br (hydrogen bromide)	reverse of the addition of hydrogen bromide to the C=C bond	15.1	3.5	-2.6
CNC(=O)CC1C=CCCC1[Si](C)(C)C + O (water) -> C[Si](C)(C)C1CCC=CC1CC(=O)O + CN (methylamine)	reverse of the condensation of the acid with methylamine	6.8	6.3	-4.6
CCc1ccnc(Cl)c1C(C)C + Cl (hydrogen chloride) -> CCc1ccncc1C(C)C + ClCl (chlorine)	reverse of the chlorination of the aromatic ring	28.6	27.9	-20.4
CCc1c(C(C)C)cncc1[N+](=O)[O-] + O (water) -> CCc1ccncc1C(C)C + O[N+](=O)[O-] (nitric acid)	reverse of the nitration of the aromatic ring with nitric acid	26.8	25.1	-18.4
CC (ethane) + Cc1ccncc1C(C)C -> CCc1ccncc1C(C)C + C (methane)	reverse of the exchange of groups with methane	-2.3	-1.3	1.0
CCc1c(Cl)cncc1C(C)C + Cl (hydrogen chloride) -> CCc1ccncc1C(C)C + ClCl (chlorine)	reverse of the chlorination of the aromatic ring	29.1	28.4	-20.8